Isomers (calculated, isolated molecules, 298.15 K)

C11H20O (±0.2 kcal/mol)

isomer: relative enthalpy (kcal/mol)
OCC[C@@]12CCCC[C@@H]1CCC2: 0.0
OCC[C@@]12CCCC[C@H]1CCC2: 1.4

C7H7FOS (±0.2 kcal/mol)

O[C@@H](F)/C=C/c1cccs1: 0.0
O[C@@H](F)/C=C\c1cccs1: 2.1

C16H17Cl (±0.3 kcal/mol)

C#CC[C@@H](C=C)C[C@@H](C=C)c1ccc(Cl)cc1: 0.0
C#CC[C@@H](C=C)C[C@H](C=C)c1ccc(Cl)cc1: 0.7

C11H12F2N4O2 (±0.3 kcal/mol)

C#CO[C@@H](Cc1nn[nH]n1)C(F)(F)/C=C(\C)C(C)=O: 0.0
C#CO[C@@H](Cc1nn[nH]n1)C(F)(F)/C=C(/C)C(C)=O: 3.3

C14H23F3N2O2S (±0.9 kcal/mol)

O=C(O)N1CCC[C@@]1(CCC[C@@H]1NCCCCS1)C(F)(F)F: 0.0
C[C@@]12CCC[C@@H](C(=O)OCN)[C@@H](C(F)(F)F)C[C@H]1SCNC2: 10.6

C10H15BrS (±0.5 kcal/mol)

CC(C)(C)C[C@@H](Br)c1cccs1: 0.0
CC(C)CC[C@@H](Br)c1cccs1: 0.8

C8H9NO4 (±0.6 kcal/mol)

CC(=O)C[C@@H]1C(=O)NC(=O)[C@H]1C=O: 0.0
C#CCCC(=O)O/N=C/C(=O)OC: 94.5

C15H24N4O (±0.3 kcal/mol)

C[C@@H](c1ccnc(C(N)=O)n1)[C@H]1CCC[C@@H](N(C)C)C1: 0.0
C[C@@H](c1ccnc(C(N)=O)n1)[C@@H]1CCC[C@H](N(C)C)C1: 0.7
C[C@@H](c1ccnc(C(N)=O)n1)[C@@H]1CCC[C@@H](N(C)C)C1: 1.8
C[C@@H](c1ccnc(C(N)=O)n1)[C@H]1CCC[C@H](N(C)C)C1: 4.1